**Tautomeric equilibria, computed (gas phase, 298.15 K, ±1.9 kJ/mol)**

{"tautomer_a": "C=C(O)Oc1c(CN)cccc1C(=O)OC", "tautomer_b": "COC(=O)c1cccc(CN)c1OC(C)=O", "delta_h_a_to_b_kj_per_mol": -102, "delta_g_a_to_b_kj_per_mol": -107}
{"tautomer_a": "N#CCOC(O)C(N)=CN", "tautomer_b": "N#CCOC(=O)C(N)CN", "delta_h_a_to_b_kj_per_mol": -70, "delta_g_a_to_b_kj_per_mol": -68}
{"tautomer_a": "N#CCOC(O)C(N)C=N", "tautomer_b": "N#CCOC(=O)C(N)CN", "delta_h_a_to_b_kj_per_mol": -77, "delta_g_a_to_b_kj_per_mol": -76}
{"tautomer_a": "N#CCOC(O)=C(N)CN", "tautomer_b": "N#CCOC(=O)C(N)CN", "delta_h_a_to_b_kj_per_mol": -87, "delta_g_a_to_b_kj_per_mol": -88}
{"tautomer_a": "N#CCOC(O)C(=N)CN", "tautomer_b": "N#CCOC(=O)C(N)CN", "delta_h_a_to_b_kj_per_mol": -62, "delta_g_a_to_b_kj_per_mol": -62}